Calculated heats of reaction (isolated molecules, 298.15 K, from a machine-learned potential, ±0.03 eV)

reaction	type	heat of reaction (eV)	ΔG (eV)
O=CC1CN(O)CCO1 + NO → ON=CC1CN(O)CCO1 + O	oxime formation	-0.577	-0.509
O=CC1CN(O)CCO1 + ClCl → O=CC1CN(O)CC(Cl)O1 + Cl	chlorination of a saturated carbon	-1.359	-1.329
O=CC1CN(O)CCO1 + CN → CN=CC1CN(O)CCO1 + O	imine formation with methylamine	-0.257	-0.192
O=CC1CN(O)CCO1 + CO → COC(O)C1CN(O)CCO1	addition of methanol to the carbonyl group	-0.577	-0.012
CCCNCC=O + CO → CCCNCC(O)OC	addition of methanol to the carbonyl group	-0.656	-0.090
CCCNCC=O + ClCl → CCCNC(Cl)C=O + Cl	chlorination of a saturated carbon	-1.483	-1.464
CCCNCC=O + ClCl → O=CCNCCCCl + Cl	chlorination of a saturated carbon	-1.278	-1.233
CCCNCC=O + O → CCCNCC(O)O	hydration of the carbonyl group	-0.454	0.053